Proton affinities, calculated (gas phase, 298.15 K, from a machine-learned potential, ±2 kJ/mol)

**CN(C)c1cccc(N)n1**

| ion formed | atom | proton affinity (kJ/mol) |
| --- | --- | --- |
| CN(C)c1cccc(N)[nH+]1 | N | 976 |
| C[NH+](C)c1cccc(N)n1 | N | 954 |
| CN(C)c1cccc([NH3+])n1 | N | 906 |

**CN(C)c1cccc(S)n1**

| ion formed | atom | proton affinity (kJ/mol) |
| --- | --- | --- |
| CN(C)c1cccc(S)[nH+]1 | N | 959 |
| C[NH+](C)c1cccc(S)n1 | N | 928 |
| CN(C)c1cccc([SH2+])n1 | S | 820 |

**COC(=O)c1cccc(-c2ccccc2)n1**

| ion formed | atom | proton affinity (kJ/mol) |
| --- | --- | --- |
| COC(=O)c1cccc(-c2ccccc2)[nH+]1 | N | 969 |
| COC(=[OH+])c1cccc(-c2ccccc2)n1 | O | 898 |

**COC(=O)c1cccc(C(=O)OC)n1**

| ion formed | atom | proton affinity (kJ/mol) |
| --- | --- | --- |
| COC(=O)c1cccc(C(=O)OC)[nH+]1 | N | 951 |
| COC(=O)c1cccc(C(=[OH+])OC)n1 | O | 883 |

**COC(=O)c1cccc(C(C)C)n1**

| ion formed | atom | proton affinity (kJ/mol) |
| --- | --- | --- |
| COC(=O)c1cccc(C(C)C)[nH+]1 | N | 967 |
| COC(=[OH+])c1cccc(C(C)C)n1 | O | 897 |

**COC(=O)c1cccc(C(F)(F)F)n1**

| ion formed | atom | proton affinity (kJ/mol) |
| --- | --- | --- |
| COC(=O)c1cccc(C(F)(F)F)[nH+]1 | N | 901 |
| COC(=[OH+])c1cccc(C(F)(F)F)n1 | O | 859 |
| C[OH+]C(=O)c1cccc(C(F)(F)F)n1 | O | 789 |

**COC(=O)c1cccc(C2CC2)n1**

| ion formed | atom | proton affinity (kJ/mol) |
| --- | --- | --- |
| COC(=O)c1cccc(C2CC2)[nH+]1 | N | 963 |
| COC(=[OH+])c1cccc(C2CC2)n1 | O | 897 |

**COC(=O)c1cccc(Cc2ccccc2)n1**

| ion formed | atom | proton affinity (kJ/mol) |
| --- | --- | --- |
| COC(=O)c1cccc(Cc2ccccc2)[nH+]1 | N | 979 |
| COC(=[OH+])c1cccc(Cc2ccccc2)n1 | O | 903 |

**COC(=O)c1cccc(Cl)n1**

| ion formed | atom | proton affinity (kJ/mol) |
| --- | --- | --- |
| COC(=O)c1cccc(Cl)[nH+]1 | N | 917 |
| COC(=[OH+])c1cccc(Cl)n1 | O | 871 |

**COC(=O)c1cccc(F)n1**

| ion formed | atom | proton affinity (kJ/mol) |
| --- | --- | --- |
| COC(=O)c1cccc(F)[nH+]1 | N | 900 |
| COC(=[OH+])c1cccc(F)n1 | O | 867 |
| C[OH+]C(=O)c1cccc(F)n1 | O | 794 |

**COC(=O)c1cccc(N)n1**

| ion formed | atom | proton affinity (kJ/mol) |
| --- | --- | --- |
| COC(=O)c1cccc(N)[nH+]1 | N | 965 |
| COC(=[OH+])c1cccc(N)n1 | O | 907 |
| COC(=O)c1cccc([NH3+])n1 | N | 863 |

**COC(=O)c1cccc(O)n1**

| ion formed | atom | proton affinity (kJ/mol) |
| --- | --- | --- |
| COC(=O)c1cccc(O)[nH+]1 | N | 926 |
| COC(=[OH+])c1cccc(O)n1 | O | 878 |
| C[OH+]C(=O)c1cccc(O)n1 | O | 803 |
| COC(=O)c1cccc([OH2+])n1 | O | 729 |